## Calculated heats of reaction (isolated molecules, 298.15 K, from a machine-learned potential, ±0.04 eV)

reaction: type | heat of reaction (eV) | Gibbs energy of reaction (eV)
- CN(Cc1ccccc1)C(=O)CO + C -> CC(=O)N(C)Cc1ccccc1 + CO: exchange of groups with methane | 0.325 | 0.213
- CN(Cc1ccccc1)C(=O)CO + O[N+](=O)[O-] -> CN(Cc1cccc([N+](=O)[O-])c1)C(=O)CO + O: nitration of the aromatic ring with nitric acid | -1.319 | -1.242
- CN(Cc1ccccc1)C(=O)CO + O -> CNCc1ccccc1 + O=C(O)CO: hydrolysis of the C(=O)-N bond | 0.375 | 0.298
- CN(Cc1ccccc1)C(=O)CO + C -> CCO + CN(C=O)Cc1ccccc1: exchange of groups with methane | 0.354 | 0.250
- CN(Cc1ccccc1)C(=O)CO + ClCl -> O=C(CO)N(CCl)Cc1ccccc1 + Cl: chlorination of a saturated carbon | -1.302 | -1.254
- CN(Cc1ccccc1)C(=O)CO + ClCl -> CN(Cc1ccc(Cl)cc1)C(=O)CO + Cl: chlorination of the aromatic ring | -1.269 | -1.244
- CN(Cc1ccccc1)C(=O)CO -> CN(Cc1ccccc1)C(=O)C=O + [H][H]: loss of hydrogen from the alcohol | 1.071 | 0.675
- CN(Cc1ccccc1)C(=O)CO + ClCl -> CN(Cc1ccccc1)C(=O)C(O)Cl + Cl: chlorination of a saturated carbon | -1.393 | -1.343
- CN(Cc1ccccc1)C(=O)CS(C)(=O)=O + O[N+](=O)[O-] -> CN(Cc1cccc([N+](=O)[O-])c1)C(=O)CS(C)(=O)=O + O: nitration of the aromatic ring with nitric acid | -1.319 | -1.241
- CN(Cc1ccccc1)C(=O)CS(C)(=O)=O + ClCl -> CS(=O)(=O)CC(=O)N(CCl)Cc1ccccc1 + Cl: chlorination of a saturated carbon | -1.318 | -1.278
- CN(Cc1ccccc1)C(=O)CS(C)(=O)=O + C -> CC(=O)N(C)Cc1ccccc1 + CS(C)(=O)=O: exchange of groups with methane | 0.140 | 0.008
- CN(Cc1ccccc1)C(=O)CS(C)(=O)=O + C -> CCS(C)(=O)=O + CN(C=O)Cc1ccccc1: exchange of groups with methane | 0.268 | 0.126
- CN(Cc1ccccc1)C(=O)CS(C)(=O)=O + ClCl -> CN(C(=O)CS(C)(=O)=O)C(Cl)c1ccccc1 + Cl: chlorination of a saturated carbon | -1.294 | -1.262
- CN(Cc1ccccc1)C(=O)CS(C)(=O)=O + O -> CNCc1ccccc1 + CS(=O)(=O)CC(=O)O: hydrolysis of the C(=O)-N bond | 0.466 | 0.357
- CN(Cc1ccccc1)C(=O)CS(C)(=O)=O + ClCl -> CN(Cc1cccc(Cl)c1)C(=O)CS(C)(=O)=O + Cl: chlorination of the aromatic ring | -1.269 | -1.235
- CN(Cc1ccccc1)C(=O)CS(C)(=O)=O + ClCl -> CN(Cc1ccc(Cl)cc1)C(=O)CS(C)(=O)=O + Cl: chlorination of the aromatic ring | -1.240 | -1.219
- CN(Cc1ccco1)C(=O)CCCO + ClCl -> CN(Cc1occc1Cl)C(=O)CCCO + Cl: chlorination of the aromatic ring | -1.110 | -1.088
- CN(Cc1ccco1)C(=O)CCCO + C -> CN(C)C(=O)CCCO + Cc1ccco1: exchange of groups with methane | 0.189 | 0.040
- CN(Cc1ccco1)C(=O)CCCO + ClCl -> CN(C(=O)CCCO)C(Cl)c1ccco1 + Cl: chlorination of a saturated carbon | -1.177 | -1.195
- CN(Cc1ccco1)C(=O)CCCO + O -> CNCc1ccco1 + O=C(O)CCCO: hydrolysis of the C(=O)-N bond | 0.323 | 0.212
- CN(Cc1ccco1)C(=O)CCCO + O[N+](=O)[O-] -> CN(Cc1ccc([N+](=O)[O-])o1)C(=O)CCCO + O: nitration of the aromatic ring with nitric acid | -1.107 | -1.026
- CN(Cc1ccco1)C(=O)CCCO + ClCl -> CN(Cc1ccc(Cl)o1)C(=O)CCCO + Cl: chlorination of the aromatic ring | -1.137 | -1.101
- CN(Cc1ccco1)C(=O)CCCO + O[N+](=O)[O-] -> CN(Cc1cc([N+](=O)[O-])co1)C(=O)CCCO + O: nitration of the aromatic ring with nitric acid | -1.068 | -1.038
- CN(Cc1ccco1)C(=O)CCCO -> C=CCC(=O)N(C)Cc1ccco1 + O: loss of water | 0.544 | 0.007
- CN(Cc1ccco1)C(=O)CS + C -> CC(=O)N(C)Cc1ccco1 + CS: exchange of groups with methane | 0.098 | -0.014
- CN(Cc1ccco1)C(=O)CS + ClCl -> CN(Cc1cc(Cl)co1)C(=O)CS + Cl: chlorination of the aromatic ring | -1.095 | -1.073
- CN(Cc1ccco1)C(=O)CS + O[N+](=O)[O-] -> CN(Cc1occc1[N+](=O)[O-])C(=O)CS + O: nitration of the aromatic ring with nitric acid | -1.165 | -1.081
- CN(Cc1ccco1)C(=O)CS + ClCl -> CN(Cc1ccco1)C(=O)C(S)Cl + Cl: chlorination of a saturated carbon | -1.132 | -1.093
- CN(Cc1ccco1)C(=O)CS + ClCl -> CN(Cc1occc1Cl)C(=O)CS + Cl: chlorination of the aromatic ring | -1.149 | -1.117
- CN(Cc1ccco1)C(=O)CS + O[N+](=O)[O-] -> CN(Cc1ccc([N+](=O)[O-])o1)C(=O)CS + O: nitration of the aromatic ring with nitric acid | -1.138 | -1.062
- CN(Cc1ccco1)C(=O)CS + ClCl -> CN(C(=O)CS)C(Cl)c1ccco1 + Cl: chlorination of a saturated carbon | -1.253 | -1.218
- CN(Cc1ccco1)C(=O)CS + C -> CN(C)C(=O)CS + Cc1ccco1: exchange of groups with methane | 0.147 | 0.008